Bonds broken and formed, computed (isolated molecules, 298.15 K, bond dissociation enthalpies in kJ/mol, ±3 kJ/mol):

CSc1cnc(C#N)nc1 + [H][H] -> C + N#Cc1ncc(S)cn1
Broken: C-S in CSc1cnc(C#N)nc1 292.7, H-H in [H][H] 435.4
Formed: C-H in C 438.0, S-H in N#Cc1ncc(S)cn1 344.4
ΔH = 728.1 - 782.4 = -54.3 kJ/mol

N#CCNC(=S)Nc1ccc([N+](=O)[O-])cc1 + ClCl -> N#CCCl + O=[N+]([O-])c1ccc(NC(=S)NCl)cc1
Broken: C-N in N#CCNC(=S)Nc1ccc([N+](=O)[O-])cc1 283.9, Cl-Cl in ClCl 242.0
Formed: C-Cl in N#CCCl 297.3, N-Cl in O=[N+]([O-])c1ccc(NC(=S)NCl)cc1 205.1
ΔH = 525.9 - 502.4 = 23.5 kJ/mol

CC(=O)c1ccc2nc(C3CC3)[nH]c2c1 + CCl -> CC1CC1 + CC(=O)c1ccc2nc(Cl)[nH]c2c1
Broken: C-C in CC(=O)c1ccc2nc(C3CC3)[nH]c2c1 503.9, C-Cl in CCl 349.7
Formed: C-C in CC1CC1 412.3, C-Cl in CC(=O)c1ccc2nc(Cl)[nH]c2c1 412.8
ΔH = 853.6 - 825.1 = 28.5 kJ/mol